# Calculated effects of one substituent (gas phase, 298.15 K, machine-learned potential, ±0.02 eV)

## Addition of methanol to the carbonyl group with CO

| substituent | molecule | product | reaction enthalpy (eV) |
| --- | --- | --- | --- |
| cyano | CC(=O)OC(=O)CCC(=O)C#N | COC(O)(C#N)CCC(=O)OC(C)=O | -0.540 |
| difluoromethyl | CC(=O)OC(=O)CCC(=O)C(F)F | COC(O)(CCC(=O)OC(C)=O)C(F)F | -0.488 |
| carboxy | CC(=O)OC(=O)CCC(=O)C(=O)O | COC(O)(CCC(=O)OC(C)=O)C(=O)O | -0.480 |
| H | CC(=O)OC(=O)CCC=O | COC(O)CCC(=O)OC(C)=O | -0.478 |
| methyl | CC(=O)CCC(=O)OC(C)=O | COC(C)(O)CCC(=O)OC(C)=O | -0.340 |
| allyl | C=CCC(=O)CCC(=O)OC(C)=O | C=CCC(O)(CCC(=O)OC(C)=O)OC | -0.338 |
| 4-cyanophenyl | CC(=O)OC(=O)CCC(=O)c1ccc(C#N)cc1 | COC(O)(CCC(=O)OC(C)=O)c1ccc(C#N)cc1 | -0.316 |
| tert-butyl | CC(=O)OC(=O)CCC(=O)C(C)(C)C | COC(O)(CCC(=O)OC(C)=O)C(C)(C)C | -0.117 |

## Bond dissociation enthalpy

| substituent | molecule | product | bond dissociation enthalpy (eV) |
| --- | --- | --- | --- |
| dimethylamino | CN(C)c1ccc(-c2ccccc2)[nH]1 | CN(C)C1=CC=C(c2ccccc2)[N]1 + [H] | 3.147 |
| methylthio | CSc1ccc(-c2ccccc2)[nH]1 | CSC1=CC=C(c2ccccc2)[N]1 + [H] | 3.579 |
| acetoxy | CC(=O)Oc1ccc(-c2ccccc2)[nH]1 | CC(=O)OC1=CC=C(c2ccccc2)[N]1 + [H] | 3.581 |
| chloro | Clc1ccc(-c2ccccc2)[nH]1 | ClC1=CC=C(c2ccccc2)[N]1 + [H] | 3.604 |
| vinyl | C=Cc1ccc(-c2ccccc2)[nH]1 | C=CC1=CC=C(c2ccccc2)[N]1 + [H] | 3.636 |
| oxiranyl | c1ccc(-c2ccc(C3CO3)[nH]2)cc1 | C1=C(c2ccccc2)[N]C(C2CO2)=C1 + [H] | 3.744 |
| silyl | [SiH3]c1ccc(-c2ccccc2)[nH]1 | [SiH3]C1=CC=C(c2ccccc2)[N]1 + [H] | 3.919 |
| formyl | O=Cc1ccc(-c2ccccc2)[nH]1 | O=CC1=CC=C(c2ccccc2)[N]1 + [H] | 3.995 |

| substituent | molecule | product | bond dissociation enthalpy (eV) |
| --- | --- | --- | --- |
| 4-pyridyl | O=C(O)CCc1ccncc1 | [CH2]C(=O)O + [CH2]c1ccncc1 | 3.256 |
| amino | NCCC(=O)O | [CH2]N + [CH2]C(=O)O | 3.481 |
| silyl | O=C(O)CC[SiH3] | [CH2]C(=O)O + [CH2][SiH3] | 3.602 |
| methoxycarbonyl | COC(=O)CCC(=O)O | [CH2]C(=O)OC + [CH2]C(=O)O | 3.624 |
| benzyl | O=C(O)CCCc1ccccc1 | [CH2]C(=O)O + [CH2]Cc1ccccc1 | 3.780 |
| hydroxymethyl | O=C(O)CCCO | [CH2]C(=O)O + [CH2]CO | 3.791 |
| propargyl | C#CCCCC(=O)O | C#CC[CH2] + [CH2]C(=O)O | 3.802 |
| methylsulfonyl | CS(=O)(=O)CCC(=O)O | [CH2]S(C)(=O)=O + [CH2]C(=O)O | 3.866 |